Proton affinities of Cc1ccc(CC(=O)OP(=O)(O)O)cc1, computed (gas phase, 298.15 K, ±3 kJ/mol)

ion formed: atom, proton affinity (kJ/mol)
- Cc1ccc(CC(=O)OP(O)(O)=[OH+])cc1: O, 871
- Cc1ccc(CC(=[OH+])OP(=O)(O)O)cc1: O, 843